Conformers (computed, gas phase, atoms numbered as in the SMILES, hydrogens last, machine-learned potential, ±0.4 kJ/mol)

**CSCC#CC(=O)O**

| conformer | shape | energy above the lowest (kJ/mol) |
| --- | --- | --- |
| 1 | C1-S2-C3-C4 62°; C5-C6-O8-H14 -180° | 0.0 |
| 2 | C1-S2-C3-C4 62°; C5-C6-O8-H14 -180° | 0.4 |
| 3 | C1-S2-C3-C4 -180°; C5-C6-O8-H14 180° | 7.4 |
| 4 | C1-S2-C3-C4 -62°; C5-C6-O8-H14 0° | 11.8 |
| 5 | C1-S2-C3-C4 -63°; C5-C6-O8-H14 0° | 11.8 |

14
CSCC#CC(=O)O conformer 1, 0.0 kJ/mol
C -0.179 -1.468 1.969
S -0.685 0.203 2.404
C 0.447 1.131 1.335
C 0.235 0.845 -0.075
C 0.048 0.553 -1.231
C -0.159 0.134 -2.596
O -0.040 -0.999 -2.984
O -0.505 1.161 -3.391
H 0.861 -1.640 2.238
H -0.329 -1.651 0.908
H -0.812 -2.141 2.542
H 1.478 0.905 1.608
H 0.264 2.183 1.545
H -0.624 0.785 -4.273

14
CSCC#CC(=O)O conformer 2, 0.4 kJ/mol
C -0.139 -0.477 2.317
S -1.262 -1.590 1.460
C -1.792 -0.484 0.126
C -0.690 -0.061 -0.725
C 0.251 0.294 -1.391
C 1.338 0.712 -2.244
O 1.276 0.801 -3.441
O 2.445 0.997 -1.532
H 0.270 -1.035 3.155
H -0.670 0.395 2.694
H 0.672 -0.170 1.661
H -2.528 -1.039 -0.453
H -2.286 0.391 0.549
H 3.113 1.265 -2.176

14
CSCC#CC(=O)O conformer 3, 7.4 kJ/mol
C 0.019 -3.041 -1.264
S 0.087 -1.249 -1.414
C -0.121 -0.858 0.347
C -0.111 0.583 0.531
C -0.102 1.781 0.662
C -0.160 3.212 0.853
O -1.117 3.804 1.276
O 0.992 3.810 0.502
H 0.833 -3.411 -0.645
H -0.937 -3.363 -0.857
H 0.128 -3.443 -2.268
H -1.066 -1.273 0.700
H 0.695 -1.307 0.914
H 0.860 4.754 0.661

14
CSCC#CC(=O)O conformer 4, 11.8 kJ/mol
C 2.140 -0.868 0.519
S 1.498 -1.480 -1.047
C 0.642 0.016 -1.605
C -0.435 0.412 -0.709
C -1.295 0.742 0.071
C -2.341 1.132 0.999
O -2.437 2.219 1.488
O -3.224 0.151 1.284
H 1.329 -0.570 1.178
H 2.820 -0.034 0.358
H 2.686 -1.691 0.973
H 0.242 -0.218 -2.590
H 1.356 0.831 -1.716
H -2.980 -0.642 0.797

**CSCC#CCCl**

| conformer | shape | energy above the lowest (kJ/mol) |
| --- | --- | --- |
| 1 | C1-S2-C3-C4 -61° | 0.0 |
| 2 | C1-S2-C3-C4 -62° | 0.5 |
| 3 | C1-S2-C3-C4 -179° | 6.1 |

14
CSCC#CCCl conformer 1, 0.0 kJ/mol
C -0.411 -2.122 -0.921
S 0.016 -0.980 -2.242
C 1.154 0.098 -1.330
C 0.527 0.766 -0.199
C -0.016 1.280 0.747
C -0.673 1.910 1.876
Cl -0.761 0.809 3.289
H 0.466 -2.668 -0.579
H -0.868 -1.591 -0.089
H -1.128 -2.825 -1.338
H 2.013 -0.483 -0.995
H 1.509 0.829 -2.055
H -0.133 2.793 2.204
H -1.695 2.184 1.634

14
CSCC#CCCl conformer 2, 0.5 kJ/mol
C -2.211 -0.788 0.400
S -2.210 0.317 -1.018
C -0.550 -0.039 -1.655
C 0.509 0.292 -0.713
C 1.363 0.554 0.098
C 2.394 0.886 1.062
Cl 3.164 -0.583 1.745
H -2.126 -1.826 0.085
H -1.401 -0.536 1.081
H -3.163 -0.645 0.906
H -0.451 0.554 -2.563
H -0.488 -1.091 -1.935
H 1.983 1.438 1.901
H 3.188 1.468 0.605

14
CSCC#CCCl conformer 3, 6.1 kJ/mol
C 1.663 -0.462 -2.734
S 1.406 -0.783 -0.982
C -0.068 0.255 -0.767
C -0.513 0.199 0.617
C -0.863 0.146 1.769
C -1.295 0.085 3.152
Cl -2.778 1.056 3.420
H 0.811 -0.800 -3.321
H 1.840 0.597 -2.911
H 2.545 -1.022 -3.036
H -0.856 -0.103 -1.431
H 0.178 1.281 -1.041
H -0.538 0.485 3.819
H -1.533 -0.932 3.445

**CSCC#CCl**

| conformer | shape | energy above the lowest (kJ/mol) |
| --- | --- | --- |
| 1 | C1-S2-C3-C4 -61° | 0.0 |
| 2 | C1-S2-C3-C4 180° | 5.4 |

11
CSCC#CCl conformer 1, 0.0 kJ/mol
C -0.201 -0.942 1.465
S 1.385 -0.303 0.908
C 0.792 1.026 -0.172
C -0.020 0.545 -1.281
C -0.709 0.116 -2.171
Cl -1.638 -0.460 -3.391
H -0.790 -1.292 0.621
H 0.014 -1.778 2.125
H -0.752 -0.184 2.018
H 1.687 1.523 -0.543
H 0.230 1.748 0.421

11
CSCC#CCl conformer 2, 5.4 kJ/mol
C 1.186 1.681 -0.776
S 1.201 0.110 0.101
C -0.585 -0.212 0.041
C -0.884 -1.472 0.703
C -1.103 -2.521 1.254
Cl -1.411 -3.945 1.999
H 0.598 2.422 -0.238
H 2.216 2.022 -0.834
H 0.798 1.559 -1.785
H -0.904 -0.250 -1.001
H -1.111 0.606 0.535

**CSCC#COC(C)=O**

| conformer | shape | energy above the lowest (kJ/mol) |
| --- | --- | --- |
| 1 | C1-S2-C3-C4 58°; C5-O6-C7-C8 178° | 0.0 |
| 2 | C1-S2-C3-C4 61°; C5-O6-C7-C8 -179° | 4.2 |
| 3 | C1-S2-C3-C4 -180°; C5-O6-C7-C8 -179° | 8.5 |
| 4 | C1-S2-C3-C4 65°; C5-O6-C7-C8 0° | 11.9 |

17
CSCC#COC(C)=O conformer 1, 0.0 kJ/mol
C 0.836 -1.539 2.145
S 1.817 -2.498 0.980
C 0.610 -2.619 -0.369
C 0.187 -1.314 -0.859
C -0.145 -0.204 -1.175
O -0.498 1.003 -1.577
C -0.694 1.939 -0.565
C -1.033 3.259 -1.173
O -0.581 1.666 0.588
H -0.051 -2.092 2.448
H 1.464 -1.369 3.016
H 0.551 -0.583 1.711
H -0.250 -3.196 -0.030
H 1.105 -3.185 -1.157
H -0.167 3.632 -1.717
H -1.304 3.954 -0.387
H -1.848 3.144 -1.882

17
CSCC#COC(C)=O conformer 2, 4.2 kJ/mol
C -2.377 -0.246 -2.377
S -3.151 0.877 -1.206
C -2.451 0.208 0.328
C -0.996 0.280 0.375
C 0.204 0.322 0.387
O 1.519 0.420 0.349
C 2.209 -0.153 1.416
C 3.673 0.062 1.223
O 1.657 -0.713 2.308
H -2.715 0.052 -3.367
H -1.294 -0.163 -2.327
H -2.683 -1.274 -2.190
H -2.890 0.802 1.128
H -2.785 -0.821 0.453
H 3.874 1.123 1.099
H 3.998 -0.446 0.318
H 4.207 -0.328 2.082

17
CSCC#COC(C)=O conformer 3, 8.5 kJ/mol
C 3.061 -0.507 -3.040
S 1.404 -0.027 -2.530
C 1.663 -0.123 -0.735
C 0.433 0.220 -0.038
C -0.598 0.491 0.512
O -1.730 0.847 1.086
C -2.217 -0.012 2.070
C -3.511 0.521 2.587
O -1.642 -1.000 2.398
H 3.299 -1.512 -2.697
H 3.076 -0.493 -4.127
H 3.803 0.198 -2.669
H 2.464 0.561 -0.456
H 1.968 -1.137 -0.474
H -3.363 1.526 2.976
H -3.883 -0.135 3.365
H -4.228 0.584 1.771

17
CSCC#COC(C)=O conformer 4, 11.9 kJ/mol
C 0.533 2.574 0.114
S 1.814 1.663 -0.761
C 2.173 0.410 0.500
C 1.043 -0.477 0.750
C 0.071 -1.163 0.921
O -0.966 -1.933 1.156
C -1.905 -2.129 0.132
C -1.620 -1.427 -1.158
O -2.834 -2.826 0.380
H 0.188 3.358 -0.554
H -0.299 1.920 0.363
H 0.933 3.027 1.020
H 3.028 -0.147 0.121
H 2.480 0.907 1.419
H -1.567 -0.352 -0.998
H -2.414 -1.669 -1.854
H -0.656 -1.738 -1.553

**CSCC#Cc1ccc(C#N)cc1**

| conformer | shape | energy above the lowest (kJ/mol) |
| --- | --- | --- |
| 1 | C1-S2-C3-C4 -61° | 0.0 |
| 2 | C1-S2-C3-C4 180° | 5.5 |

**CSCC#Cc1ccc(F)cc1**

| conformer | shape | energy above the lowest (kJ/mol) |
| --- | --- | --- |
| 1 | C1-S2-C3-C4 -60° | 0.0 |
| 2 | C1-S2-C3-C4 179° | 5.8 |